Computed electron affinities of radicals (isolated molecules, 298.15 K, machine-learned potential, ±2 kJ/mol)

radical                                 anion                                    electron affinity (kJ/mol)
NCOC(=O)[N]Cc1ccccc1                    NCOC(=O)[N-]Cc1ccccc1                    288
[CH2]C(=O)OCNC(=O)c1cccc(S)c1           [CH2-]C(=O)OCNC(=O)c1cccc(S)c1           226
CC(=O)OC[N]C(=O)c1cccc(S)c1             CC(=O)OC[N-]C(=O)c1cccc(S)c1             325
CC(=O)OCNC(=O)c1cccc([S])c1             CC(=O)OCNC(=O)c1cccc([S-])c1             262
CN([O])C1([Si](C)(C)C)CCNC(N)N1         CN([O-])C1([Si](C)(C)C)CCNC(N)N1         85
CN(O)C1([Si](C)(C)C)CC[N]C(N)N1         CN(O)C1([Si](C)(C)C)CC[N-]C(N)N1         134
CN(O)C1([Si](C)(C)C)CCNC([NH])N1        CN(O)C1([Si](C)(C)C)CCNC([NH-])N1        154
C[N]C(=O)C(N)CC(=O)O                    C[N-]C(=O)C(N)CC(=O)O                    357
CNC(=O)[C](N)CC(=O)O                    CNC(=O)[C-](N)CC(=O)O                    173
CNC(=O)C(N)[CH]C(=O)O                   CNC(=O)C(N)[CH-]C(=O)O                   231
CNC(=O)C(N)CC([O])=O                    CNC(=O)C(N)CC(=O)[O-]                    386
[CH2]S(=O)(=O)CNS(=O)(=O)C[N+](=O)[O-]  [CH2-]S(=O)(=O)CNS(=O)(=O)C[N+](=O)[O-]  312
CS(=O)(=O)[CH]NS(=O)(=O)C[N+](=O)[O-]   CS(=O)(=O)[CH-]NS(=O)(=O)C[N+](=O)[O-]   280
CS(=O)(=O)C[N]S(=O)(=O)C[N+](=O)[O-]    CS(=O)(=O)C[N-]S(=O)(=O)C[N+](=O)[O-]    427
O=C[CH]SCCCO                            O=C[CH-]SCCCO                            225
[O]CCCSCC=O                             O=CCSCCC[O-]                             210